Conformers (computed, gas phase, atoms numbered as in the SMILES, hydrogens last, ±0.4 kJ/mol):

**CO[C@]1(S(=O)(=O)N[C@H]2C[C@@H](N(C)C)C[C@@H]2NN)CS[C@@H](Cl)[C@H]1CO**

| conformer | shape | energy above the lowest (kJ/mol) |
| --- | --- | --- |
| 1 | C1-O2-C3-S4 88°; O2-C3-S4-O5 164°; C3-S4-N7-C8 71°; S4-N7-C8-C9 110°; C9-C10-N11-C12 -178°; hydrogen bond N16-H···O2 2.26 Å; hydrogen bond O24-H···O5 1.89 Å | 0.00 |
| 2 | C1-O2-C3-S4 87°; O2-C3-S4-O5 -66°; C3-S4-N7-C8 74°; S4-N7-C8-C9 82°; C9-C10-N11-C12 -65°; hydrogen bond O24-H···O6 2.04 Å | 4.10 |
| 3 | C1-O2-C3-S4 87°; O2-C3-S4-O5 -175°; C3-S4-N7-C8 -106°; S4-N7-C8-C9 81°; C9-C10-N11-C12 -65° | 11.15 |
| 4 | C1-O2-C3-S4 99°; O2-C3-S4-O5 -164°; C3-S4-N7-C8 -112°; S4-N7-C8-C9 142°; C9-C10-N11-C12 -56°; hydrogen bond N17-H···O5 2.24 Å | 19.88 |

**NS(=O)(=O)C(F)(F)c1nnc(CC(O)O)[nH]1**

| conformer | shape | energy above the lowest (kJ/mol) |
| --- | --- | --- |
| 1 | H17-N1-S2-O3 37°; N1-S2-C5-F6 174°; S2-C5-C8-N9 61°; N10-C11-C12-C13 -123°; C11-C12-C13-O14 -63°; hydrogen bond N1-H···N9 2.27 Å; hydrogen bond N16-H···O14 2.24 Å | 0.00 |
| 2 | H17-N1-S2-O3 -57°; N1-S2-C5-F6 59°; S2-C5-C8-N9 58°; N10-C11-C12-C13 -133°; C11-C12-C13-O14 175°; hydrogen bond N1-H···N9 2.24 Å; hydrogen bond N16-H···O15 2.19 Å | 1.55 |
| 3 | H17-N1-S2-O3 -167°; N1-S2-C5-F6 -177°; S2-C5-C8-N9 -53°; N10-C11-C12-C13 -132°; C11-C12-C13-O14 176°; hydrogen bond N1-H···N9 2.20 Å; hydrogen bond N16-H···O15 2.22 Å | 2.64 |
| 4 | H17-N1-S2-O3 42°; N1-S2-C5-F6 61°; S2-C5-C8-N9 -137°; N10-C11-C12-C13 -59°; C11-C12-C13-O14 -61°; hydrogen bond O15-H···N10 2.04 Å; hydrogen bond N16-H···O4 2.25 Å | 6.98 |
| 5 | H17-N1-S2-O3 178°; N1-S2-C5-F6 -56°; S2-C5-C8-N9 -129°; N10-C11-C12-C13 126°; C11-C12-C13-O14 -61°; hydrogen bond N16-H···O15 2.22 Å | 9.02 |

**CO/C(Cc1ccncc1)=N/CP(C)C**

| conformer | shape | energy above the lowest (kJ/mol) |
| --- | --- | --- |
| 1 | C1-O2-C3-C4 178°; O2-C3-C4-C5 -97°; C3-C4-C5-C6 57°; C3-N11-C12-P13 -122°; N11-C12-P13-C14 50° | 0.00 |
| 2 | C1-O2-C3-C4 -179°; O2-C3-C4-C5 101°; C3-C4-C5-C6 -42°; C3-N11-C12-P13 -87°; N11-C12-P13-C14 -69° | 4.45 |
| 3 | C1-O2-C3-C4 -179°; O2-C3-C4-C5 55°; C3-C4-C5-C6 -100°; C3-N11-C12-P13 88°; N11-C12-P13-C14 166° | 6.34 |
| 4 | C1-O2-C3-C4 -178°; O2-C3-C4-C5 73°; C3-C4-C5-C6 -105°; C3-N11-C12-P13 -88°; N11-C12-P13-C14 -67° | 8.50 |
| 5 | C1-O2-C3-C4 -178°; O2-C3-C4-C5 101°; C3-C4-C5-C6 -53°; C3-N11-C12-P13 -172°; N11-C12-P13-C14 50° | 8.52 |